# Computed conformers (gas phase, atoms numbered as in the SMILES, hydrogens last, from a machine-learned potential, ±0.1 kcal/mol)

## C=C[C@H]1CC[C@H](c2ccc(C(F)(F)F)cc2)C1

conformer: shape | ΔE (kcal/mol)
1: C1-C2-C3-C4 122°; C5-C6-C7-C8 -68°; C9-C10-C11-F12 -89° | 0.00
2: C1-C2-C3-C4 123°; C5-C6-C7-C8 -68°; C9-C10-C11-F12 -152° | 0.01
3: C1-C2-C3-C4 1°; C5-C6-C7-C8 128°; C9-C10-C11-F12 147° | 0.69
4: C1-C2-C3-C4 4°; C5-C6-C7-C8 111°; C9-C10-C11-F12 90° | 0.74
5: C1-C2-C3-C4 120°; C5-C6-C7-C8 -169°; C9-C10-C11-F12 -87° | 0.89

## C=C[C@H]1CC[C@@H](c2ccc(C(F)(F)F)cc2)C1

1: C1-C2-C3-C4 124°; C5-C6-C7-C8 -129°; C9-C10-C11-F12 40° | 0.00
2: C1-C2-C3-C4 121°; C5-C6-C7-C8 -116°; C9-C10-C11-F12 93° | 0.02
3: C1-C2-C3-C4 -122°; C5-C6-C7-C8 -123°; C9-C10-C11-F12 42° | 0.62
4: C1-C2-C3-C4 -122°; C5-C6-C7-C8 -128°; C9-C10-C11-F12 -34° | 0.64
5: C1-C2-C3-C4 5°; C5-C6-C7-C8 -129°; C9-C10-C11-F12 -89° | 0.72

## C=C[C@H]1CC[C@H](c2ccc(C)cc2)C1

1: C1-C2-C3-C4 122°; C5-C6-C7-C8 110° | 0.00
2: C1-C2-C3-C4 122°; C5-C6-C7-C8 -68° | 0.00
3: C1-C2-C3-C4 120°; C5-C6-C7-C8 116° | 0.07
4: C1-C2-C3-C4 4°; C5-C6-C7-C8 -68° | 0.74
5: C1-C2-C3-C4 -117°; C5-C6-C7-C8 -51° | 0.94

## C=C[C@H]1CC[C@@H](c2ccc(C)cc2)C1

1: C1-C2-C3-C4 122°; C5-C6-C7-C8 51° | 0.00
2: C1-C2-C3-C4 -122°; C5-C6-C7-C8 -127° | 0.55
3: C1-C2-C3-C4 122°; C5-C6-C7-C8 134° | 0.63
4: C1-C2-C3-C4 -123°; C5-C6-C7-C8 52° | 0.65
5: C1-C2-C3-C4 -124°; C5-C6-C7-C8 -48° | 1.37

## C=C[C@H]1CC[C@H](c2ccco2)C1

1: C1-C2-C3-C4 123°; C5-C6-C7-C8 118° | 0.00
2: C1-C2-C3-C4 1°; C5-C6-C7-C8 122° | 0.63
3: C1-C2-C3-C4 4°; C5-C6-C7-C8 117° | 0.66
4: C1-C2-C3-C4 -123°; C5-C6-C7-C8 120° | 0.72
5: C1-C2-C3-C4 -116°; C5-C6-C7-C8 125° | 0.76

## C=C[C@H]1CC[C@@H](c2ccco2)C1

1: C1-C2-C3-C4 122°; C5-C6-C7-C8 -124° | 0.00
2: C1-C2-C3-C4 121°; C5-C6-C7-C8 -123° | 0.09
3: C1-C2-C3-C4 119°; C5-C6-C7-C8 117° | 0.33
4: C1-C2-C3-C4 -123°; C5-C6-C7-C8 -124° | 0.78
5: C1-C2-C3-C4 119°; C5-C6-C7-C8 -118° | 1.09